Relaxed molecules, calculated positions (Å). Atoms in the order of the SMILES, hydrogens last

## CC#CCC(=O)O/N=C\O

Bonds of each atom but hydrogen, with their lengths:
C1: C2 1.46, H11 1.09, H12 1.09, H13 1.09
C2: C1 1.46, C3 1.20
C3: C2 1.20, C4 1.45
C4: C3 1.45, C5 1.51, H14 1.10, H15 1.09
C5: C4 1.51, O6 1.19, O7 1.38
O6: C5 1.19
O7: C5 1.38, N8 1.42
N8: O7 1.42, C9 1.28
C9: N8 1.28, O10 1.34, H16 1.08
O10: C9 1.34, H17 0.97

Double bonds: C5=O6, N8=C9
Triple bond: C2#C3

Angles: C1–C2–C3 179°, C2–C3–C4 179°, C3–C4–C5 112°, C4–C5–O6 127°, C4–C5–O7 116°, O6–C5–O7 117°, C5–O7–N8 114°, O7–N8–C9 107°, N8–C9–O10 127°

C1: at (-4.16, 0.56, -0.15)
C2: at (-2.70, 0.49, -0.23)
C3: at (-1.50, 0.43, -0.28)
C4: at (-0.05, 0.36, -0.36)
C5: at (0.53, -0.64, 0.61)
O6: at (-0.08, -1.33, 1.37)
O7: at (1.90, -0.77, 0.61)
N8: at (2.57, 0.06, -0.33)
C9: at (3.82, -0.17, -0.22)
O10: at (4.41, -1.04, 0.61)
H11: at (-4.61, -0.15, -0.84)
H12: at (-4.50, 0.32, 0.86)
H13: at (-4.51, 1.56, -0.39)
H14: at (0.28, 0.09, -1.37)
H15: at (0.41, 1.33, -0.16)
H16: at (4.49, 0.38, -0.86)
H17: at (3.71, -1.46, 1.13)

## CO[C@@H]1C[C@@H]1/C=C/C(C)(C)C

Bonds of each atom but hydrogen, with their lengths:
C1: O2 1.41, H12 1.09, H13 1.09, H14 1.10
O2: C1 1.41, C3 1.39
C3: O2 1.39, C4 1.48, C5 1.52, H15 1.08
C4: C3 1.48, C5 1.52, H16 1.08, H17 1.08
C5: C3 1.52, C4 1.52, C6 1.48, H18 1.08
C6: C5 1.48, C7 1.34, H19 1.08
C7: C6 1.34, C8 1.51, H20 1.09
C8: C7 1.51, C9 1.53, C10 1.53, C11 1.52
C9: C8 1.53, H21 1.10, H22 1.09, H23 1.08
C10: C8 1.53, H24 1.10, H25 1.09, H26 1.09
C11: C8 1.52, H27 1.09, H28 1.09, H29 1.09

Double bond: C6=C7

Angles: C1–O2–C3 111°, O2–C3–C4 116°, O2–C3–C5 119°, C4–C3–C5 61°, C3–C4–C5 61°, C3–C5–C4 58°, C3–C5–C6 119°, C4–C5–C6 118°, C5–C6–C7 123°, C6–C7–C8 127°, C7–C8–C9 108°, C7–C8–C10 108°, C7–C8–C11 112°, C9–C8–C10 109°, C9–C8–C11 109°, C10–C8–C11 110°

C1: at (-3.18, 0.73, -0.83)
O2: at (-2.64, -0.06, -1.87)
C3: at (-1.64, 0.63, -2.55)
C4: at (-0.61, -0.20, -3.21)
C5: at (-0.23, 0.63, -1.99)
C6: at (0.04, -0.07, -0.72)
C7: at (0.96, 0.34, 0.16)
C8: at (1.30, -0.31, 1.48)
C9: at (2.78, -0.71, 1.45)
C10: at (1.08, 0.72, 2.59)
C11: at (0.45, -1.54, 1.75)
H12: at (-3.62, 1.65, -1.22)
H13: at (-3.96, 0.13, -0.35)
H14: at (-2.41, 0.98, -0.09)
H15: at (-1.98, 1.53, -3.04)
H16: at (-0.69, -1.27, -3.05)
H17: at (-0.23, 0.10, -4.18)
H18: at (0.35, 1.52, -2.17)
H19: at (-0.56, -0.95, -0.52)
H20: at (1.55, 1.23, -0.08)
H21: at (3.07, -1.13, 2.42)
H22: at (3.41, 0.16, 1.26)
H23: at (2.97, -1.45, 0.68)
H24: at (1.37, 0.30, 3.56)
H25: at (1.68, 1.61, 2.42)
H26: at (0.03, 1.01, 2.64)
H27: at (0.73, -1.98, 2.71)
H28: at (0.59, -2.30, 0.98)
H29: at (-0.61, -1.29, 1.79)

## CP(C)C(=O)/C=C/[C@@H](O)[S@@](C)=O

Bonds of each atom but hydrogen, with their lengths:
C1: P2 1.85, H13 1.09, H14 1.08, H15 1.09
P2: C1 1.85, C3 1.82, C4 1.85
C3: P2 1.82, H16 1.09, H17 1.09, H18 1.08
C4: P2 1.85, O5 1.22, C6 1.49
O5: C4 1.22
C6: C4 1.49, C7 1.33, H19 1.08
C7: C6 1.33, C8 1.49, H20 1.08
C8: C7 1.49, O9 1.38, S10 1.87, H21 1.10
O9: C8 1.38, H22 0.98
S10: C8 1.87, C11 1.79, O12 1.49
C11: S10 1.79, H23 1.08, H24 1.09, H25 1.08
O12: S10 1.49

Double bonds: C4=O5, C6=C7, S10=O12

Angles: C1–P2–C3 101°, C1–P2–C4 99°, C3–P2–C4 99°, P2–C4–O5 122°, P2–C4–C6 116°, O5–C4–C6 122°, C4–C6–C7 121°, C6–C7–C8 123°, C7–C8–O9 116°, C7–C8–S10 107°, O9–C8–S10 106°, C8–S10–C11 97°, C8–S10–O12 100°, C11–S10–O12 106°

C1: at (-1.40, -2.47, -1.26)
P2: at (0.40, -2.81, -1.49)
C3: at (0.60, -4.33, -0.50)
C4: at (1.09, -1.60, -0.28)
O5: at (1.85, -1.94, 0.61)
C6: at (0.72, -0.17, -0.50)
C7: at (1.04, 0.76, 0.40)
C8: at (0.66, 2.19, 0.27)
O9: at (0.05, 2.54, -0.92)
S10: at (-0.59, 2.56, 1.61)
C11: at (-0.42, 4.34, 1.56)
O12: at (-1.86, 2.25, 0.89)
H13: at (-1.65, -1.49, -1.67)
H14: at (-1.96, -3.21, -1.82)
H15: at (-1.69, -2.50, -0.21)
H16: at (0.12, -5.16, -1.02)
H17: at (1.66, -4.55, -0.40)
H18: at (0.17, -4.22, 0.49)
H19: at (0.19, 0.10, -1.40)
H20: at (1.58, 0.46, 1.29)
H21: at (1.52, 2.85, 0.45)
H22: at (-0.90, 2.36, -0.78)
H23: at (-0.49, 4.67, 0.53)
H24: at (0.54, 4.62, 2.00)
H25: at (-1.23, 4.75, 2.15)

## C=C(C)[C@@H]1C[C@@H]1/C=C/S(C)(=O)=O

Bonds of each atom but hydrogen, with their lengths:
C1: C2 1.33, H13 1.08, H14 1.08
C2: C1 1.33, C3 1.50, C4 1.49
C3: C2 1.50, H15 1.08, H16 1.09, H17 1.10
C4: C2 1.49, C5 1.48, C6 1.53, H18 1.09
C5: C4 1.48, C6 1.51, H19 1.08, H20 1.08
C6: C4 1.53, C5 1.51, C7 1.47, H21 1.08
C7: C6 1.47, C8 1.33, H22 1.09
C8: C7 1.33, S9 1.74, H23 1.09
S9: C8 1.74, C10 1.77, O11 1.43, O12 1.44
C10: S9 1.77, H24 1.08, H25 1.08, H26 1.09
O11: S9 1.43
O12: S9 1.44

Double bonds: C1=C2, C7=C8, S9=O11, S9=O12

Angles: C1–C2–C3 123°, C1–C2–C4 122°, C3–C2–C4 115°, C2–C4–C5 123°, C2–C4–C6 120°, C5–C4–C6 60°, C4–C5–C6 61°, C4–C6–C5 59°, C4–C6–C7 119°, C5–C6–C7 119°, C6–C7–C8 125°, C7–C8–S9 120°, C8–S9–C10 104°, C8–S9–O11 108°, C8–S9–O12 108°, C10–S9–O11 107°, C10–S9–O12 108°, O11–S9–O12 121°

C1: at (-2.63, -1.05, 1.23)
C2: at (-1.93, -1.44, 0.17)
C3: at (-2.38, -1.17, -1.24)
C4: at (-0.63, -2.15, 0.29)
C5: at (0.27, -1.99, 1.46)
C6: at (0.68, -1.38, 0.14)
C7: at (0.63, 0.08, -0.01)
C8: at (1.51, 0.80, -0.70)
S9: at (1.29, 2.52, -0.89)
C10: at (2.59, 3.22, 0.09)
O11: at (1.56, 2.85, -2.26)
O12: at (0.04, 2.89, -0.28)
H13: at (-2.30, -1.26, 2.24)
H14: at (-3.57, -0.53, 1.11)
H15: at (-3.34, -0.67, -1.26)
H16: at (-1.65, -0.55, -1.76)
H17: at (-2.46, -2.11, -1.80)
H18: at (-0.60, -3.12, -0.20)
H19: at (-0.04, -1.30, 2.23)
H20: at (0.83, -2.84, 1.81)
H21: at (1.47, -1.88, -0.40)
H22: at (-0.20, 0.60, 0.47)
H23: at (2.36, 0.38, -1.23)
H24: at (2.43, 2.96, 1.13)
H25: at (3.54, 2.86, -0.28)
H26: at (2.52, 4.30, -0.05)